Calculated vibrations (isolated molecules, harmonic)

**C#CCCOC(=O)/C=C/CO, C8H10O3**

Frequencies (harmonic, cm-1): 38, 48, 62, 97, 122, 145, 185, 230, 244, 305, 322, 352, 353, 437, 548, 596, 646, 659, 694, 745, 802, 848, 928, 951, 972, 984, 1026, 1051, 1076, 1105, 1135, 1195, 1220, 1264, 1305, 1314, 1334, 1342, 1390, 1419, 1427, 1489, 1494, 1502, 1715, 1778, 2179, 3012, 3060, 3080, 3094, 3109, 3158, 3165, 3214, 3464, 3838
Zero-point energy: 438 kJ/mol
Entropy at 298.15 K (vibrations below 60 cm^-1 counted as 60): 460.1 J/(mol K)
Rotational constants (GHz): 4.434, 0.352, 0.340

**C#CCCOC(=O)/C=C\CO, C8H10O3**

Frequencies (harmonic, cm-1): 33, 48, 65, 88, 123, 155, 188, 246, 302, 325, 358, 410, 432, 502, 600, 606, 649, 662, 700, 756, 798, 837, 912, 923, 971, 1004, 1036, 1048, 1076, 1098, 1105, 1218, 1246, 1263, 1273, 1317, 1340, 1387, 1420, 1446, 1459, 1489, 1503, 1504, 1688, 1752, 2181, 3017, 3060, 3096, 3109, 3114, 3161, 3164, 3208, 3464, 3758
Zero-point energy: 441 kJ/mol
Entropy at 298.15 K (vibrations below 60 cm^-1 counted as 60): 453.1 J/(mol K)
Rotational constants (GHz): 2.932, 0.448, 0.412

**c1[nH]nc2c1OCCCC2, C7H10N2O**

Frequencies (harmonic, cm-1): 97, 166, 249, 280, 345, 363, 415, 463, 486, 524, 630, 671, 692, 738, 796, 821, 854, 916, 943, 963, 992, 1062, 1080, 1112, 1119, 1162, 1200, 1224, 1255, 1288, 1322, 1338, 1373, 1384, 1400, 1411, 1418, 1473, 1487, 1490, 1498, 1501, 1544, 1626, 3016, 3023, 3027, 3031, 3073, 3081, 3101, 3107, 3278, 3698
Zero-point energy: 446 kJ/mol
Entropy at 298.15 K (vibrations below 60 cm^-1 counted as 60): 365.6 J/(mol K)
Rotational constants (GHz): 2.534, 1.239, 0.886

**COC(=O)c1ccc2ccc(C=O)cc2n1, C12H9NO3**

Frequencies (harmonic, cm-1): 36, 61, 91, 101, 148, 159, 171, 185, 266, 298, 299, 312, 360, 403, 410, 484, 505, 548, 603, 629, 651, 652, 770, 774, 795, 804, 832, 839, 884, 920, 961, 971, 997, 1008, 1014, 1022, 1124, 1152, 1167, 1185, 1191, 1224, 1228, 1274, 1319, 1364, 1370, 1401, 1427, 1464, 1476, 1492, 1497, 1506, 1549, 1608, 1643, 1669, 1755, 1773, 2941, 3066, 3148, 3183, 3184, 3187, 3187, 3210, 3227
Zero-point energy: 491 kJ/mol
Entropy at 298.15 K (vibrations below 60 cm^-1 counted as 60): 483.6 J/(mol K)
Rotational constants (GHz): 1.330, 0.262, 0.219

**FC(F)(F)/C=C/[C@@H]1C[C@@H]1Cl, C6H6ClF3**

Frequencies (harmonic, cm-1): 23, 58, 93, 142, 201, 238, 330, 378, 397, 479, 524, 567, 605, 682, 692, 815, 839, 858, 878, 966, 991, 1055, 1059, 1080, 1125, 1143, 1172, 1177, 1220, 1306, 1318, 1342, 1354, 1415, 1489, 1740, 3152, 3154, 3181, 3204, 3210, 3247
Zero-point energy: 292 kJ/mol
Entropy at 298.15 K (vibrations below 60 cm^-1 counted as 60): 413.8 J/(mol K)
Rotational constants (GHz): 2.136, 0.548, 0.498

**FC(F)(F)/C=C/[C@@H]1C[C@H]1Cl, C6H6ClF3**

Frequencies (harmonic, cm-1): 27, 68, 95, 118, 221, 223, 293, 368, 409, 442, 520, 564, 582, 689, 709, 825, 862, 868, 932, 941, 994, 1023, 1074, 1083, 1109, 1139, 1173, 1177, 1233, 1293, 1308, 1336, 1354, 1418, 1490, 1735, 3156, 3172, 3181, 3203, 3204, 3251
Zero-point energy: 292 kJ/mol
Entropy at 298.15 K (vibrations below 60 cm^-1 counted as 60): 416.0 J/(mol K)
Rotational constants (GHz): 3.253, 0.387, 0.379